Bond lengths and angles of CP(C)[C@H](Br)Cn1nnc(Cl)n1, calculated (isolated molecules, atoms numbered as in the SMILES, hydrogens last)

bond	length (Å)
C1-P2	1.827
P2-C3	1.831
P2-C4	1.850
C4-Br5	1.960
C4-C6	1.519
C6-N7	1.449
N7:N8	1.317
N8:N9	1.312
N9:C10	1.345
C10-Cl11	1.691
C10:N12	1.325
N12:N7	1.325

angle	value (degrees)
C1-P2-C3	100.4
C1-P2-C4	100.2
C3-P2-C4	101.7
P2-C4-Br5	116.4
P2-C4-C6	110.6
Br5-C4-C6	108.9
C4-C6-N7	112.0
C6-N7-N8	122.9
C6-N7-N12	122.7
N8-N7-N12	114.4
N7-N8-N9	106.4
N8-N9-C10	105.2
N9-C10-Cl11	123.2
N9-C10-N12	113.7